**Conformers (computed, isolated molecules, atoms numbered as in the SMILES, hydrogens last, machine-learned potential, ±0.004 eV)**

**C(=N/c1cc2c(nn1)CCC2)/[C@H]1CN[C@H]2OCC[C@@H]12**

| conformer | shape | ΔE (eV) |
| --- | --- | --- |
| 1 | C1-N2-C3-C4 -131°; N2-C1-C12-C13 144° | 0.000 |
| 2 | C1-N2-C3-C4 -128°; N2-C1-C12-C13 145° | 0.019 |
| 3 | C1-N2-C3-C4 -132°; N2-C1-C12-C13 140° | 0.035 |
| 4 | C1-N2-C3-C4 134°; N2-C1-C12-C13 -177° | 0.072 |

**C(=N/c1cc2c(nn1)CCC2)/[C@H]1CN[C@@H]2OCC[C@H]12**

| conformer | shape | ΔE (eV) |
| --- | --- | --- |
| 1 | C1-N2-C3-C4 -127°; N2-C1-C12-C13 125° | 0.000 |
| 2 | C1-N2-C3-C4 136°; N2-C1-C12-C13 -171° | 0.012 |
| 3 | C1-N2-C3-C4 140°; N2-C1-C12-C13 -172° | 0.013 |
| 4 | C1-N2-C3-C4 132°; N2-C1-C12-C13 108° | 0.025 |
| 5 | C1-N2-C3-C4 -130°; N2-C1-C12-C13 125° | 0.065 |

**C(=N\c1cc2c(nn1)CCC2)/[C@H]1CN[C@H]2OCC[C@@H]12**

| conformer | shape | ΔE (eV) |
| --- | --- | --- |
| 1 | C1-N2-C3-C4 -146°; N2-C1-C12-C13 1° | 0.000 |
| 2 | C1-N2-C3-C4 -143°; N2-C1-C12-C13 6° | 0.000 |
| 3 | C1-N2-C3-C4 146°; N2-C1-C12-C13 2° | 0.017 |
| 4 | C1-N2-C3-C4 -147°; N2-C1-C12-C13 130° | 0.049 |
| 5 | C1-N2-C3-C4 146°; N2-C1-C12-C13 -145° | 0.050 |

**CC(=O)ONC(N)=S**

| conformer | shape | ΔE (eV) |
| --- | --- | --- |
| 1 | C1-C2-O4-N5 -176°; C2-O4-N5-C6 -129°; O4-N5-C6-N7 -22°; N5-C6-N7-H13 -174°; hydrogen bond N5-H···O3 2.04 Å | 0.000 |
| 2 | C1-C2-O4-N5 177°; C2-O4-N5-C6 127°; O4-N5-C6-N7 23°; N5-C6-N7-H13 175°; hydrogen bond N5-H···O3 2.04 Å | 0.001 |
| 3 | C1-C2-O4-N5 -178°; C2-O4-N5-C6 -126°; O4-N5-C6-N7 -22°; N5-C6-N7-H13 2°; hydrogen bond N5-H···O3 2.04 Å | 0.002 |
| 4 | C1-C2-O4-N5 3°; C2-O4-N5-C6 116°; O4-N5-C6-N7 -23°; N5-C6-N7-H13 21° | 0.103 |
| 5 | C1-C2-O4-N5 171°; C2-O4-N5-C6 -87°; O4-N5-C6-N7 176°; N5-C6-N7-H13 22° | 0.111 |